**Conformers, calculated (isolated molecules, atoms numbered as in the SMILES, hydrogens last, ±0.4 kJ/mol)**

NC[C@@]12CSCN[C@]1(OC(=O)C1NCCCN1)CCC[C@H]2C=O:

{"conformer": "1", "shape": "H24-N1-C2-C3 -46°; N1-C2-C3-C4 -36°; N7-C8-O9-C10 -52°; C8-O9-C10-O11 0°; O9-C10-C12-N13 -163°; hydrogen bond N7-H···O11 2.25 Å; hydrogen bond N13-H···O11 2.18 Å", "energy_above_the_lowest_kj_per_mol": 0.00}
{"conformer": "2", "shape": "H24-N1-C2-C3 52°; N1-C2-C3-C4 -57°; N7-C8-O9-C10 -61°; C8-O9-C10-O11 7°; O9-C10-C12-N13 -178°; hydrogen bond N13-H···O11 2.19 Å", "energy_above_the_lowest_kj_per_mol": 4.15}
{"conformer": "3", "shape": "H24-N1-C2-C3 -55°; N1-C2-C3-C4 -53°; N7-C8-O9-C10 -57°; C8-O9-C10-O11 3°; O9-C10-C12-N13 130°; C2 on C3 axial; C21 on C3 equatorial; O9 on C8 equatorial; C18 on C8 axial; C2 on C3 equatorial; C4 on C3 axial; N7 on C8 equatorial; O9 on C8 axial; C22 on C21 axial; C10 on C12 equatorial; hydrogen bond N7-H···O11 2.08 Å; hydrogen bond N17-H···O23 2.29 Å", "energy_above_the_lowest_kj_per_mol": 6.67}
{"conformer": "4", "shape": "H24-N1-C2-C3 -77°; N1-C2-C3-C4 -45°; N7-C8-O9-C10 -47°; C8-O9-C10-O11 -6°; O9-C10-C12-N13 -62°; hydrogen bond N7-H···O11 2.24 Å; hydrogen bond N17-H···O11 2.18 Å", "energy_above_the_lowest_kj_per_mol": 9.97}
{"conformer": "5", "shape": "H24-N1-C2-C3 162°; N1-C2-C3-C4 171°; N7-C8-O9-C10 -52°; C8-O9-C10-O11 0°; O9-C10-C12-N13 72°; hydrogen bond N7-H···O11 2.23 Å", "energy_above_the_lowest_kj_per_mol": 14.24}

NC[C@@]12NCCC[C@@]1(NC(=O)Nc1ccnc3c1CCC3)CCO2:

{"conformer": "1", "shape": "H25-N1-C2-C3 -176°; N1-C2-C3-N4 56°; C7-C8-N9-C10 62°; C8-N9-C10-O11 8°; N9-C10-N12-C13 179°; C2 on C3 axial; O24 on C3 equatorial; N9 on C8 axial; C22 on C8 equatorial", "energy_above_the_lowest_kj_per_mol": 0.00}
{"conformer": "2", "shape": "H25-N1-C2-C3 65°; N1-C2-C3-N4 56°; C7-C8-N9-C10 63°; C8-N9-C10-O11 4°; N9-C10-N12-C13 177°; C2 on C3 axial; O24 on C3 equatorial; N9 on C8 axial; C22 on C8 equatorial", "energy_above_the_lowest_kj_per_mol": 0.28}
{"conformer": "3", "shape": "H25-N1-C2-C3 -176°; N1-C2-C3-N4 56°; C7-C8-N9-C10 62°; C8-N9-C10-O11 6°; N9-C10-N12-C13 -177°; C2 on C3 axial; O24 on C3 equatorial; N9 on C8 axial; C22 on C8 equatorial", "energy_above_the_lowest_kj_per_mol": 5.21}
{"conformer": "4", "shape": "H25-N1-C2-C3 -72°; N1-C2-C3-N4 60°; C7-C8-N9-C10 63°; C8-N9-C10-O11 5°; N9-C10-N12-C13 179°; C2 on C3 axial; O24 on C3 equatorial; N9 on C8 axial; C22 on C8 equatorial", "energy_above_the_lowest_kj_per_mol": 6.24}
{"conformer": "5", "shape": "H25-N1-C2-C3 -54°; N1-C2-C3-N4 60°; C7-C8-N9-C10 67°; C8-N9-C10-O11 -10°; N9-C10-N12-C13 178°; C2 on C3 axial; O24 on C3 equatorial; N9 on C8 axial; C22 on C8 equatorial", "energy_above_the_lowest_kj_per_mol": 16.98}

NC[C@@]12NCS[C@H]1SCS2:

{"conformer": "1", "shape": "H11-N1-C2-C3 64°; N1-C2-C3-N4 59°", "energy_above_the_lowest_kj_per_mol": 0.00}
{"conformer": "2", "shape": "H11-N1-C2-C3 72°; N1-C2-C3-N4 51°; hydrogen bond N4-H···N1 2.19 Å", "energy_above_the_lowest_kj_per_mol": 2.72}
{"conformer": "3", "shape": "H11-N1-C2-C3 169°; N1-C2-C3-N4 45°", "energy_above_the_lowest_kj_per_mol": 12.80}
{"conformer": "4", "shape": "H11-N1-C2-C3 -72°; N1-C2-C3-N4 -36°; hydrogen bond N4-H···N1 2.21 Å", "energy_above_the_lowest_kj_per_mol": 13.01}
{"conformer": "5", "shape": "H11-N1-C2-C3 -69°; N1-C2-C3-N4 61°", "energy_above_the_lowest_kj_per_mol": 17.61}

NC[C@@H]1[C@@H](C/C=N/O)[C@@H]1CCO:

{"conformer": "1", "shape": "H13-N1-C2-C3 -56°; N1-C2-C3-C4 151°; C3-C4-C5-C6 156°; C4-C5-C6-N7 -2°; C6-N7-O8-H22 179°; hydrogen bond O12-H···N7 1.89 Å", "energy_above_the_lowest_kj_per_mol": 0.00}
{"conformer": "2", "shape": "H13-N1-C2-C3 63°; N1-C2-C3-C4 149°; C3-C4-C5-C6 145°; C4-C5-C6-N7 117°; C6-N7-O8-H22 -178°", "energy_above_the_lowest_kj_per_mol": 15.68}
{"conformer": "3", "shape": "H13-N1-C2-C3 70°; N1-C2-C3-C4 159°; C3-C4-C5-C6 -80°; C4-C5-C6-N7 115°; C6-N7-O8-H22 -179°; hydrogen bond O12-H···N1 2.07 Å", "energy_above_the_lowest_kj_per_mol": 15.69}
{"conformer": "4", "shape": "H13-N1-C2-C3 -46°; N1-C2-C3-C4 164°; C3-C4-C5-C6 152°; C4-C5-C6-N7 119°; C6-N7-O8-H22 -180°; hydrogen bond N1-H···O12 2.15 Å", "energy_above_the_lowest_kj_per_mol": 17.87}
{"conformer": "5", "shape": "H13-N1-C2-C3 -60°; N1-C2-C3-C4 42°; C3-C4-C5-C6 153°; C4-C5-C6-N7 119°; C6-N7-O8-H22 -179°; hydrogen bond O12-H···N1 1.98 Å", "energy_above_the_lowest_kj_per_mol": 18.22}

NC[C@@H]1[C@@H](C/C=N/O)[C@H]1CCO:

{"conformer": "1", "shape": "H13-N1-C2-C3 156°; N1-C2-C3-C4 139°; C3-C4-C5-C6 150°; C4-C5-C6-N7 116°; C6-N7-O8-H22 -180°; hydrogen bond O12-H···N1 2.09 Å", "energy_above_the_lowest_kj_per_mol": 0.00}
{"conformer": "2", "shape": "H13-N1-C2-C3 64°; N1-C2-C3-C4 -83°; C3-C4-C5-C6 164°; C4-C5-C6-N7 -10°; C6-N7-O8-H22 177°; hydrogen bond O12-H···N7 2.16 Å", "energy_above_the_lowest_kj_per_mol": 7.95}
{"conformer": "3", "shape": "H13-N1-C2-C3 -58°; N1-C2-C3-C4 148°; C3-C4-C5-C6 147°; C4-C5-C6-N7 -121°; C6-N7-O8-H22 -180°", "energy_above_the_lowest_kj_per_mol": 8.55}
{"conformer": "4", "shape": "H13-N1-C2-C3 -178°; N1-C2-C3-C4 147°; C3-C4-C5-C6 -82°; C4-C5-C6-N7 119°; C6-N7-O8-H22 180°", "energy_above_the_lowest_kj_per_mol": 10.03}
{"conformer": "5", "shape": "H13-N1-C2-C3 179°; N1-C2-C3-C4 -84°; C3-C4-C5-C6 151°; C4-C5-C6-N7 118°; C6-N7-O8-H22 180°", "energy_above_the_lowest_kj_per_mol": 13.72}

NC[C@@H]1[C@@H](C/C=N\O)[C@@H]1CCO:

{"conformer": "1", "shape": "H13-N1-C2-C3 180°; N1-C2-C3-C4 160°; C3-C4-C5-C6 -79°; C4-C5-C6-N7 101°; C6-N7-O8-H22 177°; hydrogen bond O12-H···N1 1.90 Å", "energy_above_the_lowest_kj_per_mol": 0.00}
{"conformer": "2", "shape": "H13-N1-C2-C3 61°; N1-C2-C3-C4 149°; C3-C4-C5-C6 164°; C4-C5-C6-N7 -90°; C6-N7-O8-H22 -171°; hydrogen bond O12-H···O8 2.05 Å", "energy_above_the_lowest_kj_per_mol": 5.57}
{"conformer": "3", "shape": "H13-N1-C2-C3 -179°; N1-C2-C3-C4 -80°; C3-C4-C5-C6 163°; C4-C5-C6-N7 -90°; C6-N7-O8-H22 -170°; hydrogen bond O12-H···O8 2.05 Å", "energy_above_the_lowest_kj_per_mol": 9.00}
{"conformer": "4", "shape": "H13-N1-C2-C3 178°; N1-C2-C3-C4 153°; C3-C4-C5-C6 154°; C4-C5-C6-N7 -134°; C6-N7-O8-H22 180°", "energy_above_the_lowest_kj_per_mol": 18.10}
{"conformer": "5", "shape": "H13-N1-C2-C3 -63°; N1-C2-C3-C4 153°; C3-C4-C5-C6 153°; C4-C5-C6-N7 80°; C6-N7-O8-H22 177°", "energy_above_the_lowest_kj_per_mol": 18.22}